**Computed isomers (gas phase, 298.15 K, ±0.2 kcal/mol)**

C9H14O2S

isomer                            relative enthalpy (kcal/mol)
C1C[C@@H]2CSC[C@H]3OCO[C@@]23C1   0.0
C1C[C@@H]2CSC[C@@H]3OCO[C@]23C1   0.9
C1C[C@@H]2CSC[C@@H]3OCO[C@@]23C1  4.2
C1C[C@@H]2CSC[C@H]3OCO[C@]23C1    25.8

C10H18

isomer                   relative enthalpy (kcal/mol)
C1CCC[C@@H]2CC[C@H]2CC1  0.0
C1CCC[C@H]2CC[C@H]2CC1   1.6